## Bonds broken and formed, computed (gas phase, 298.15 K, bond dissociation enthalpies in kJ/mol, machine-learned potential, ±3 kJ/mol)

CC(=O)Nc1cnc(C(C)(C)C)nc1 + F -> CF + CC(=O)Nc1cnc(C(C)C)nc1: ΔH 65.1 kJ/mol
  broken: C-C in CC(=O)Nc1cnc(C(C)(C)C)nc1 323.0, F-H in F 570.3
  formed: C-F in CF 461.5, C-H in CC(=O)Nc1cnc(C(C)C)nc1 366.7